Conformers (computed, isolated molecules, atoms numbered as in the SMILES, hydrogens last, ±0.004 eV)

**C1CCO[C@@H](O[C@@H]2CCNC2)CC1**

conformer	shape	relative energy (eV)
1	O4-C5-O6-C7 -64°; C5-O6-C7-C8 -158°	0.000
2	O4-C5-O6-C7 -66°; C5-O6-C7-C8 -153°	0.026
3	O4-C5-O6-C7 -59°; C5-O6-C7-C8 -156°	0.130
4	O4-C5-O6-C7 -64°; C5-O6-C7-C8 -82°	0.136
5	O4-C5-O6-C7 -62°; C5-O6-C7-C8 -158°	0.153

**C1CCO[C@@H]2[C@@H](CC1)C[C@H]1CN[C@@H]12**

conformer	shape	relative energy (eV)
1	differs in other angles	0.000
2	differs in other angles	0.036
3	differs in other angles	0.069
4	differs in other angles	0.117
5	differs in other angles	0.157

**C1CCO[C@@H]2CCC[C@H]2CC1**

conformer	shape	relative energy (eV)
1	differs in other angles	0.000
2	differs in other angles	0.065
3	differs in other angles	0.098

**C1CCO[C@@H]2CCCC[C@@]2(Sc2nnno2)CC1**

conformer	shape	relative energy (eV)
1	C9-C10-S11-C12 55°; C10-S11-C12-N13 6°; O4 on C5 equatorial; S11 on C10 axial; C17 on C10 equatorial	0.000
2	C9-C10-S11-C12 62°; C10-S11-C12-N13 -2°; O4 on C5 equatorial; S11 on C10 axial; C17 on C10 equatorial	0.020
3	C9-C10-S11-C12 46°; C10-S11-C12-N13 -154°; O4 on C5 equatorial; S11 on C10 axial; C17 on C10 equatorial	0.075
4	C9-C10-S11-C12 -173°; C10-S11-C12-N13 -75°; O4 on C5 equatorial; S11 on C10 axial; C17 on C10 equatorial	0.077
5	C9-C10-S11-C12 52°; C10-S11-C12-N13 -159°; O4 on C5 equatorial; S11 on C10 axial; C17 on C10 equatorial	0.098

**C1CCO[C@@H]2CCCC[C@]2(Sc2nnno2)CC1**

conformer	shape	relative energy (eV)
1	C9-C10-S11-C12 -180°; C10-S11-C12-N13 -5°; O4 on C5 axial; S11 on C10 axial; C17 on C10 equatorial	0.000
2	C9-C10-S11-C12 -178°; C10-S11-C12-N13 -6°; O4 on C5 axial; S11 on C10 axial; C17 on C10 equatorial	0.104
3	C9-C10-S11-C12 -62°; C10-S11-C12-N13 -173°; O4 on C5 axial; S11 on C10 axial; C17 on C10 equatorial	0.162
4	C9-C10-S11-C12 -172°; C10-S11-C12-N13 159°; O4 on C5 axial; S11 on C10 axial; C17 on C10 equatorial	0.191

**C1CCO[C@@H]2CCCC[C@@H]2CC1**

conformer	shape	relative energy (eV)
1	O4 on C5 axial; C11 on C10 equatorial	0.000
2	O4 on C5 axial; C11 on C10 equatorial	0.065
3	O4 on C5 axial; C11 on C10 equatorial	0.104
4	differs in other angles	0.262
5	differs in other angles	0.303